Distorted molecules, calculated positions (Å), relaxed positions (Å), forces (meV/Å, ±9) and work on the way back, half of force times distance (meV). Atoms in the order of the SMILES, hydrogens last

C=C(C)CC(=O)[C@H](O)c1ccc(OC)cc1

Positions:
C1 -0.267 3.400 0.314
C2 -0.285 2.932 -0.884
C3 0.223 3.748 -2.208
C4 -1.047 1.572 -1.407
C5 -0.108 0.637 -2.017
O6 -0.233 0.330 -3.256
C7 1.262 0.303 -1.394
O8 1.955 -0.528 -2.076
C9 0.809 -0.618 -0.043
C10 0.854 -0.154 1.166
C11 0.270 -1.064 2.251
C12 -0.056 -2.072 1.996
O13 -0.609 -2.774 3.122
C14 -1.053 -4.217 2.954
C15 -0.239 -2.611 0.716
C16 0.184 -1.995 -0.224
H17 0.167 4.508 0.747
H18 -0.452 2.878 1.083
H19 0.961 3.245 -2.631
H20 0.423 4.540 -1.699
H21 -0.578 3.883 -2.723
H22 -1.821 1.796 -2.055
H23 -1.386 1.039 -0.534
H24 1.856 1.303 -0.978
H25 1.463 -0.551 -2.914
H26 1.039 0.990 1.276
H27 0.359 -0.499 3.263
H28 -1.387 -4.674 3.930
H29 -1.784 -4.166 2.191
H30 -0.331 -4.947 2.652
H31 -0.491 -3.703 0.547
H32 0.341 -2.415 -1.317

Relaxed positions:
C1 -0.287 3.354 0.288
C2 -0.349 2.934 -0.977
C3 0.176 3.741 -2.126
C4 -0.972 1.607 -1.335
C5 0.015 0.703 -2.037
O6 -0.112 0.376 -3.198
C7 1.227 0.201 -1.251
O8 2.071 -0.513 -2.113
C9 0.762 -0.641 -0.085
C10 0.759 -0.132 1.214
C11 0.291 -0.890 2.273
C12 -0.182 -2.183 2.048
O13 -0.616 -2.853 3.148
C14 -1.093 -4.170 2.948
C15 -0.177 -2.709 0.758
C16 0.293 -1.930 -0.298
H17 0.147 4.312 0.536
H18 -0.678 2.755 1.099
H19 0.953 3.196 -2.667
H20 0.593 4.686 -1.787
H21 -0.620 3.944 -2.844
H22 -1.807 1.754 -2.022
H23 -1.332 1.110 -0.434
H24 1.748 1.081 -0.857
H25 1.628 -0.505 -2.974
H26 1.136 0.867 1.396
H27 0.294 -0.508 3.284
H28 -1.386 -4.533 3.928
H29 -1.956 -4.181 2.281
H30 -0.313 -4.815 2.541
H31 -0.527 -3.710 0.561
H32 0.313 -2.343 -1.297

Forces:
C1 2957 6940 -1086
C2 -785 -1607 -6100
C3 -1139 -4231 5823
C4 2499 890 3682
C5 1961 687 -5141
O6 309 -6 3571
C7 -3035 1752 7032
O8 2312 -2019 -3961
C9 -644 -526 -4017
C10 -1269 1979 3261
C11 11500 30683 6602
C12 -10952 -26598 -2631
O13 -78 -2913 133
C14 442 1565 1164
C15 -3134 -8478 6665
C16 6186 7288 -12353
H17 -994 -2981 -2047
H18 -2078 -4032 5480
H19 3239 -1859 -2009
H20 2195 5487 1998
H21 -4712 720 -3795
H22 -1425 588 -1222
H23 -675 29 583
H24 -1633 -2319 -1057
H25 422 -415 -681
H26 47 -2328 483
H27 -550 -1826 -1601
H28 -115 1419 -879
H29 -1203 -400 -318
H30 1220 221 -505
H31 -85 1525 609
H32 -782 768 2314

Work:
C1 -175
C2 307
C3 280
C4 242
C5 195
O6 122
C7 467
O8 192
C9 106
C10 160
C11 2863
C12 2098
O13 117
C14 24
C15 458
C16 1031
H17 518
H18 527
H19 69
H20 499
H21 351
H22 -42
H23 12
H24 282
H25 46
H26 174
H27 9
H28 101
H29 92
H30 54
H31 0
H32 62

Sum of the work: 11239 meV. Energy above the relaxed shape: 10147 meV

CC(=O)[C@H]1C=C(C2CC2)C1

Positions:
C1 1.771 1.221 1.564
C2 1.491 -0.031 2.172
O3 2.163 -0.322 3.130
C4 0.538 -0.925 1.614
C5 -0.866 -0.379 1.050
C6 -0.359 -0.622 -0.302
C7 -1.019 -0.559 -1.712
C8 -2.061 0.451 -1.680
C9 -0.919 0.854 -2.384
C10 0.827 -1.488 0.077
H11 1.664 1.257 0.411
H12 2.554 1.684 1.883
H13 0.858 1.899 1.894
H14 0.295 -1.817 2.327
H15 -1.550 0.117 1.384
H16 -1.059 -1.304 -2.311
H17 -2.473 1.036 -0.846
H18 -3.075 0.364 -2.498
H19 -0.785 0.765 -3.379
H20 -0.201 1.560 -1.790
H21 1.758 -0.984 -0.373
H22 0.728 -2.547 -0.127

Relaxed positions:
C1 1.688 1.273 1.515
C2 1.483 -0.073 2.169
O3 2.128 -0.408 3.138
C4 0.444 -0.989 1.568
C5 -0.781 -0.349 0.944
C6 -0.478 -0.729 -0.309
C7 -1.069 -0.504 -1.633
C8 -2.191 0.482 -1.781
C9 -0.831 0.828 -2.311
C10 0.788 -1.449 0.104
H11 1.632 1.204 0.430
H12 2.642 1.686 1.827
H13 0.887 1.942 1.834
H14 0.266 -1.807 2.263
H15 -1.596 0.215 1.375
H16 -1.083 -1.364 -2.289
H17 -2.520 0.987 -0.885
H18 -2.971 0.255 -2.490
H19 -0.684 0.828 -3.380
H20 -0.251 1.555 -1.763
H21 1.719 -1.051 -0.302
H22 0.778 -2.531 -0.023

Forces:
C1 -7219 1658 -4508
C2 1915 -355 786
O3 417 -894 1534
C4 -4410 -4456 -816
C5 11703 -5871 -8109
C6 -3011 -1605 1412
C7 1456 5997 6614
C8 -7773 642 -2759
C9 4403 1364 3782
C10 865 3758 684
H11 310 -224 1808
H12 4979 2358 1886
H13 1542 -1033 -680
H14 907 1590 -1003
H15 -7593 5444 3927
H16 -216 -4988 -3511
H17 791 -751 44
H18 2857 -265 2497
H19 36 306 -3026
H20 -1230 -1272 -1540
H21 -902 -1344 683
H22 175 -57 294

Work:
C1 453
C2 -1
O3 37
C4 369
C5 839
C6 260
C7 390
C8 655
C9 314
C10 66
H11 18
H12 169
H13 21
H14 27
H15 424
H16 114
H17 -1
H18 173
H19 13
H20 13
H21 87
H22 19

Sum of the work: 4457 meV. Energy above the relaxed shape: 4413 meV

C=C[C@H](O)S/C=C\Br

Positions:
C1 -0.224 -0.975 2.078
C2 0.334 -1.368 0.867
C3 1.303 -0.513 0.141
O4 1.632 0.632 0.904
S5 0.691 -0.097 -1.491
C6 -0.798 0.770 -1.053
C7 -1.631 1.306 -1.951
Br8 -1.409 1.203 -3.775
H9 -0.909 -1.668 2.578
H10 0.045 -0.082 2.535
H11 0.059 -2.295 0.414
H12 2.232 -1.081 -0.079
H13 2.177 1.200 0.359
H14 -0.948 0.873 -0.001
H15 -2.475 1.837 -1.637

Relaxed positions:
C1 -0.212 -0.991 2.078
C2 0.325 -1.336 0.910
C3 1.298 -0.489 0.157
O4 1.607 0.655 0.905
S5 0.675 -0.082 -1.518
C6 -0.767 0.783 -1.061
C7 -1.624 1.326 -1.921
Br8 -1.390 1.219 -3.782
H9 -0.915 -1.646 2.571
H10 0.049 -0.061 2.560
H11 0.067 -2.269 0.429
H12 2.194 -1.075 -0.072
H13 2.149 1.226 0.355
H14 -0.950 0.877 0.002
H15 -2.507 1.863 -1.614

Forces:
C1 390 -2817 -2819
C2 -1010 1411 3078
C3 877 19 204
O4 -308 -296 160
S5 -677 441 -707
C6 804 -334 -932
C7 1004 -661 854
Br8 156 -88 -686
H9 236 455 -212
H10 394 1355 665
H11 -58 -383 -234
H12 -496 95 3
H13 43 39 -120
H14 -268 112 448
H15 -1086 655 297

Work:
C1 25
C2 93
C3 0
O4 1
S5 18
C6 14
C7 10
Br8 3
H9 5
H10 23
H11 -7
H12 10
H13 0
H14 1
H15 29

Sum of the work: 225 meV. Energy above the relaxed shape: 227 meV

Fc1ccc([C@H]2N[C@@H]2c2ccc(Cl)cc2)cc1

Positions:
F1 4.370 1.921 -3.530
C2 3.247 1.603 -2.788
C3 3.256 0.530 -2.000
C4 2.154 0.221 -1.262
C5 1.053 1.039 -1.276
C6 -0.214 0.741 -0.468
N7 -1.394 0.135 -1.120
C8 -0.593 -0.655 -0.172
C9 -1.277 -1.037 1.091
C10 -2.439 -0.395 1.497
C11 -3.067 -0.654 2.699
C12 -2.473 -1.605 3.574
Cl13 -3.224 -1.986 5.084
C14 -1.325 -2.281 3.154
C15 -0.739 -1.964 1.914
C16 1.015 2.152 -2.126
C17 2.137 2.455 -2.853
H18 4.194 -0.113 -1.997
H19 2.178 -0.643 -0.574
H20 -0.477 1.482 0.203
H21 -1.117 -0.182 -2.094
H22 0.057 -1.452 -0.565
H23 -2.872 0.364 0.822
H24 -3.997 -0.185 2.975
H25 -0.908 -3.015 3.815
H26 0.183 -2.482 1.649
H27 0.138 2.782 -2.154
H28 2.165 3.323 -3.530

Relaxed positions:
F1 4.340 1.915 -3.535
C2 3.257 1.620 -2.798
C3 3.285 0.503 -1.987
C4 2.157 0.205 -1.229
C5 1.021 1.011 -1.286
C6 -0.201 0.716 -0.489
N7 -1.377 0.124 -1.153
C8 -0.615 -0.676 -0.180
C9 -1.288 -1.013 1.099
C10 -2.460 -0.366 1.487
C11 -3.060 -0.660 2.706
C12 -2.482 -1.612 3.536
Cl13 -3.227 -1.983 5.054
C14 -1.319 -2.274 3.166
C15 -0.729 -1.968 1.946
C16 1.036 2.138 -2.112
C17 2.152 2.451 -2.877
H18 4.172 -0.112 -1.951
H19 2.169 -0.658 -0.579
H20 -0.481 1.471 0.236
H21 -1.113 -0.161 -2.090
H22 0.018 -1.457 -0.582
H23 -2.907 0.357 0.819
H24 -3.969 -0.164 3.010
H25 -0.890 -3.016 3.822
H26 0.176 -2.483 1.651
H27 0.162 2.773 -2.159
H28 2.177 3.316 -3.521

Forces:
F1 -1200 -341 725
C2 423 2562 -1727
C3 3073 -2587 96
C4 -675 -1107 1763
C5 -2188 -29 273
C6 1586 -1174 -1767
N7 719 -645 -1898
C8 -73 -623 256
C9 -189 1031 -635
C10 -976 1185 -604
C11 632 -973 820
C12 -76 304 -1292
Cl13 89 44 -82
C14 -471 622 36
C15 811 -1578 1544
C16 245 -211 588
C17 707 703 -1308
H18 -1417 865 121
H19 -24 543 -561
H20 -515 1289 1361
H21 -474 645 1472
H22 -309 515 31
H23 220 -551 384
H24 8 155 12
H25 269 -246 53
H26 -222 89 -38
H27 -15 25 -64
H28 44 -512 441

Work:
F1 17
C2 33
C3 80
C4 37
C5 34
C6 44
N7 41
C8 6
C9 11
C10 30
C11 8
C12 24
Cl13 1
C14 1
C15 32
C16 8
C17 20
H18 19
H19 -3
H20 16
H21 9
H22 4
H23 -2
H24 2
H25 3
H26 1
H27 0
H28 4

Sum of the work: 479 meV. Energy above the relaxed shape: 481 meV

CC(C)/C=C\[C@H](O)S

Positions:
C1 2.374 -0.639 0.029
C2 1.107 0.010 -0.340
C3 1.146 0.691 -1.765
C4 -0.146 -0.941 -0.248
C5 -1.169 -0.754 0.384
C6 -1.644 0.320 1.194
O7 -2.544 -0.174 2.163
S8 -2.376 1.736 0.201
H9 3.171 0.071 0.031
H10 2.347 -1.037 1.053
H11 2.591 -1.326 -0.723
H12 0.908 0.889 0.440
H13 2.019 1.450 -1.676
H14 1.193 -0.101 -2.451
H15 0.205 1.162 -1.908
H16 0.076 -1.842 -0.834
H17 -1.934 -1.614 0.361
H18 -0.840 0.818 1.667
H19 -2.942 0.564 2.678
H20 -3.288 0.871 -0.447

Relaxed positions:
C1 2.365 -0.629 0.050
C2 1.042 0.047 -0.304
C3 1.112 0.676 -1.695
C4 -0.079 -0.947 -0.253
C5 -1.242 -0.819 0.389
C6 -1.658 0.345 1.227
O7 -2.526 -0.150 2.219
S8 -2.433 1.677 0.240
H9 3.189 0.083 -0.006
H10 2.340 -1.048 1.055
H11 2.574 -1.440 -0.649
H12 0.855 0.844 0.417
H13 1.929 1.396 -1.750
H14 1.289 -0.090 -2.452
H15 0.181 1.187 -1.937
H16 0.077 -1.851 -0.833
H17 -1.988 -1.601 0.325
H18 -0.795 0.843 1.674
H19 -2.922 0.602 2.665
H20 -3.310 0.879 -0.382

Forces:
C1 63 425 1414
C2 -3276 2816 1075
C3 1369 780 3272
C4 9967 -334 -4818
C5 -8748 -2662 3088
C6 -1139 2215 972
O7 -443 420 263
S8 -981 -1757 -503
H9 570 645 -109
H10 -48 -386 -512
H11 638 -1774 -857
H12 351 -1601 -1522
H13 -1428 -1373 -977
H14 832 -729 -1392
H15 -615 805 -185
H16 -581 90 326
H17 893 1345 -8
H18 970 625 630
H19 642 -680 -798
H20 965 1130 638

Work:
C1 17
C2 178
C3 85
C4 347
C5 414
C6 52
O7 8
S8 70
H9 11
H10 2
H11 64
H12 44
H13 137
H14 37
H15 20
H16 -1
H17 -15
H18 32
H19 -1
H20 15

Sum of the work: 1515 meV. Energy above the relaxed shape: 1496 meV